# Tautomeric equilibria, computed (gas phase, 298.15 K, machine-learned potential, ±0.5 kcal/mol)

tautomer A	tautomer B	ΔH (A to B) (kcal/mol)	ΔG (A to B) (kcal/mol)
CCNC(=O)OCC(C)=O	C=C(O)COC(O)=NCC	27.2	28.5
CCNC(=O)OCC(C)=O	CCN=C(O)OC=C(C)O	29.8	30.1
CCNC(=O)OCC(C)=O	C=C(O)COC(=O)NCC	9.2	10.0
CCNC(=O)OCC(C)=O	CCNC(=O)OC=C(C)O	9.2	9.2